**Conformers of N#C[C@@](Cl)(c1cc(O)c(Br)cc1C=O)[C@@H]1C[C@H](Cl)C[C@H](C(N)=O)C1 (calculated, gas phase, atoms numbered as in the SMILES, hydrogens last, ±0.1 kcal/mol)**

conformer: shape, ΔE (kcal/mol)
- 1: C2-C3-C5-C6 3°; C6-C7-O8-H26 180°; C11-C12-C13-O14 17°; C2-C3-C15-C16 55°; C19-C20-C21-N22 110°; C3 on C15 equatorial; Cl18 on C17 equatorial; C21 on C20 equatorial, 0.00
- 2: C2-C3-C5-C6 -130°; C6-C7-O8-H26 179°; C11-C12-C13-O14 -166°; C2-C3-C15-C16 175°; C19-C20-C21-N22 143°; C3 on C15 equatorial; Cl18 on C17 equatorial; C21 on C20 equatorial, 0.15
- 3: C2-C3-C5-C6 10°; C6-C7-O8-H26 -179°; C11-C12-C13-O14 164°; C2-C3-C15-C16 55°; C19-C20-C21-N22 90°; C3 on C15 equatorial; Cl18 on C17 equatorial; C21 on C20 equatorial, 0.87
- 4: C2-C3-C5-C6 -125°; C6-C7-O8-H26 -180°; C11-C12-C13-O14 -13°; C2-C3-C15-C16 179°; C19-C20-C21-N22 122°; C3 on C15 equatorial; Cl18 on C17 equatorial; C21 on C20 equatorial, 0.97